Vibrations, calculated (gas phase, harmonic)

**CC(C)(C)[C@@H]1[C@H](C(C)(C)C)CC[C@@]2(CO)c3snnc3CC[C@H]12, C19H32N2OS**

Frequencies (harmonic, cm-1): 55, 75, 83, 102, 127, 141, 142, 154, 185, 192, 211, 213, 222, 232, 250, 259, 268, 274, 279, 292, 300, 322, 327, 338, 341, 362, 375, 385, 397, 402, 412, 423, 440, 448, 455, 483, 512, 532, 540, 561, 592, 614, 625, 649, 690, 699, 759, 772, 811, 824, 839, 856, 888, 919, 935, 941, 944, 950, 955, 958, 961, 980, 987, 1000, 1017, 1023, 1037, 1046, 1048, 1055, 1066, 1088, 1095, 1118, 1120, 1135, 1170, 1178, 1203, 1216, 1217, 1227, 1228, 1245, 1255, 1262, 1264, 1273, 1290, 1299, 1316, 1329, 1344, 1354, 1362, 1377, 1383, 1396, 1397, 1400, 1402, 1404, 1408, 1409, 1415, 1423, 1430, 1443, 1467, 1484, 1486, 1488, 1490, 1493, 1494, 1497, 1503, 1507, 1509, 1510, 1514, 1521, 1526, 1528, 1532, 1544, 1554, 2954, 2976, 3003, 3010, 3016, 3026, 3029, 3030, 3032, 3034, 3038, 3049, 3057, 3057, 3078, 3091, 3091, 3093, 3097, 3102, 3107, 3114, 3117, 3126, 3140, 3150, 3151, 3160, 3163, 3178, 3188, 3809
Zero-point energy: 13.349 eV
Entropy at 298.15 K (vibrations below 60 cm^-1 counted as 60): 637.4 J/(mol K)
Rotational constants (GHz): 0.419, 0.172, 0.153

**Nc1ccc([C@@H]2CCC=C2C(F)F)cc1, C12H13F2N**

Frequencies (harmonic, cm-1): 13, 45, 49, 86, 131, 156, 188, 225, 270, 278, 330, 351, 392, 415, 463, 483, 536, 556, 585, 635, 649, 693, 739, 760, 808, 827, 830, 842, 855, 877, 925, 943, 958, 970, 982, 1033, 1046, 1055, 1087, 1094, 1112, 1144, 1168, 1194, 1199, 1231, 1254, 1271, 1286, 1305, 1311, 1330, 1350, 1353, 1376, 1388, 1436, 1473, 1488, 1507, 1557, 1633, 1657, 1674, 1714, 3030, 3055, 3068, 3083, 3085, 3120, 3164, 3166, 3180, 3183, 3212, 3566, 3668
Zero-point energy: 6.208 eV
Entropy at 298.15 K (vibrations below 60 cm^-1 counted as 60): 484.4 J/(mol K)
Rotational constants (GHz): 0.967, 0.368, 0.322

**CS(=O)(=O)[C@@H]1C[C@H](C#N)OC1=O, C6H7NO4S**

Frequencies (harmonic, cm-1): 44, 59, 100, 136, 174, 190, 206, 259, 275, 285, 349, 454, 477, 496, 514, 548, 600, 634, 712, 775, 806, 858, 938, 978, 991, 1004, 1055, 1085, 1091, 1170, 1194, 1210, 1229, 1297, 1337, 1355, 1357, 1387, 1404, 1456, 1467, 1499, 1858, 2306, 3064, 3069, 3084, 3089, 3167, 3168, 3190
Zero-point energy: 3.685 eV
Entropy at 298.15 K (vibrations below 60 cm^-1 counted as 60): 445.4 J/(mol K)
Rotational constants (GHz): 1.604, 0.573, 0.485

**CCO/C(=N\OCCO)c1cc2c(C)cc(C(C)=O)cc2nn1, C16H19N3O4**

Frequencies (harmonic, cm-1): 20, 29, 39, 42, 51, 60, 87, 122, 127, 134, 151, 164, 169, 172, 190, 203, 220, 250, 252, 269, 315, 327, 341, 362, 392, 415, 420, 440, 457, 506, 513, 533, 537, 544, 549, 578, 617, 628, 674, 691, 733, 782, 808, 809, 842, 860, 891, 910, 916, 930, 932, 944, 971, 984, 989, 1011, 1040, 1049, 1068, 1081, 1092, 1099, 1109, 1117, 1130, 1142, 1164, 1201, 1242, 1246, 1254, 1284, 1302, 1325, 1335, 1360, 1382, 1387, 1401, 1406, 1408, 1421, 1427, 1445, 1452, 1457, 1478, 1484, 1488, 1494, 1494, 1496, 1498, 1506, 1516, 1522, 1592, 1635, 1663, 1682, 1744, 3006, 3037, 3047, 3049, 3049, 3087, 3094, 3099, 3119, 3121, 3123, 3136, 3138, 3160, 3168, 3197, 3214, 3224, 3742
Zero-point energy: 9.164 eV
Entropy at 298.15 K (vibrations below 60 cm^-1 counted as 60): 659.8 J/(mol K)
Rotational constants (GHz): 0.516, 0.118, 0.098